# Computed tautomeric equilibria (isolated molecules, 298.15 K, machine-learned potential, ±0.013 eV)

| tautomer A | tautomer B | ΔH (A to B) (eV) | ΔG (A to B) (eV) |
| --- | --- | --- | --- |
| Clc1cnc(Cl)[nH]1 | Clc1c[nH]c(Cl)n1 | -0.069 | -0.066 |
| Clc1cnn[nH]1 | Clc1cn[nH]n1 | -0.221 | -0.218 |
| Clc1cnn[nH]1 | Clc1c[nH]nn1 | -0.062 | -0.059 |
| Clc1nc[nH]n1 | Clc1ncn[nH]1 | 0.013 | 0.011 |
| Clc1nc[nH]n1 | Clc1nnc[nH]1 | 0.281 | 0.275 |
| Clc1ncc2c(n1)NCC2 | ClC1=NC2=NCCC2C=N1 | 1.225 | 1.216 |
| Clc1ncc2c(n1)NCC2 | ClC1=NC2=NCCC2=CN1 | 0.701 | 0.665 |
| Clc1ncc2c(n1)NCC2 | ClC1=NC=C2CCN=C2N1 | 0.511 | 0.482 |